# Geometry (calculated, isolated molecules, Å, at the energy minimum)

## CC(=O)OB(O)c1cc(Br)nnn1, C5H5BBrN3O3

18
CC(=O)OB(O)c1cc(Br)nnn1 C5H5BBrN3O3
C 1.579 1.461 -2.896
C 1.204 0.195 -2.203
O 1.419 -0.918 -2.619
O 0.577 0.440 -1.026
B 0.117 -0.571 -0.192
O 0.236 -1.882 -0.443
C -0.600 -0.132 1.139
C -1.123 -1.071 2.010
C -1.733 -0.551 3.139
Br -2.499 -1.692 4.420
N -1.813 0.745 3.382
N -1.287 1.602 2.503
N -0.696 1.189 1.409
H 0.681 2.049 -3.073
H 2.079 1.237 -3.831
H 2.226 2.046 -2.246
H 0.690 -2.019 -1.290
H -1.058 -2.131 1.817

Rotational constants (GHz): 1.800, 0.218, 0.195

## CC(=O)OB(O)c1ccc(NO)cc1Sc1ccccc1CO, C15H16BNO5S

39
CC(=O)OB(O)c1ccc(NO)cc1Sc1ccccc1CO C15H16BNO5S
C -3.957 -1.770 2.582
C -2.744 -2.641 2.546
O -2.575 -3.618 3.238
O -1.852 -2.205 1.635
B -0.604 -2.804 1.389
O -0.211 -3.919 2.034
C 0.315 -2.161 0.316
C 1.419 -2.931 -0.091
C 2.313 -2.507 -1.052
C 2.116 -1.263 -1.656
N 3.078 -0.816 -2.581
O 2.571 0.177 -3.457
C 1.039 -0.470 -1.287
C 0.150 -0.905 -0.302
S -1.214 0.143 0.158
C -0.728 1.716 -0.495
C -1.465 2.237 -1.558
C -1.169 3.494 -2.073
C -0.122 4.227 -1.529
C 0.615 3.710 -0.469
C 0.321 2.461 0.071
C 1.136 1.918 1.220
O 1.888 2.911 1.894
H -4.447 -1.806 1.611
H -4.633 -2.108 3.359
H -3.654 -0.739 2.754
H -0.896 -4.202 2.657
H 1.564 -3.895 0.378
H 3.158 -3.122 -1.332
H 3.388 -1.576 -3.172
H 3.139 0.931 -3.283
H 0.895 0.477 -1.782
H -2.264 1.643 -1.978
H -1.746 3.889 -2.897
H 0.123 5.201 -1.929
H 1.431 4.277 -0.043
H 0.480 1.378 1.906
H 1.863 1.197 0.845
H 1.276 3.472 2.374

Rotational constants (GHz): 0.303, 0.173, 0.132

## CC(=O)OB(O)c1cccc(C(C)(C)CBr)n1, C11H15BBrNO3

32
CC(=O)OB(O)c1cccc(C(C)(C)CBr)n1 C11H15BBrNO3
C -3.734 -0.963 2.627
C -3.112 -2.010 1.759
O -3.502 -3.151 1.675
O -2.056 -1.524 1.079
B -1.281 -2.295 0.201
O -1.528 -3.591 -0.052
C -0.076 -1.581 -0.499
C 0.755 -2.298 -1.363
C 1.822 -1.646 -1.961
C 2.029 -0.302 -1.680
C 1.155 0.350 -0.810
C 1.290 1.823 -0.447
C 0.028 2.556 -0.925
C 2.517 2.481 -1.066
C 1.309 1.959 1.072
Br 2.822 1.053 1.906
N 0.126 -0.278 -0.236
H -4.590 -1.375 3.148
H -2.992 -0.605 3.338
H -4.030 -0.117 2.011
H -2.298 -3.889 0.457
H 0.556 -3.344 -1.546
H 2.488 -2.172 -2.630
H 2.859 0.224 -2.125
H 0.069 3.607 -0.637
H -0.046 2.503 -2.011
H -0.862 2.100 -0.496
H 3.439 1.994 -0.755
H 2.459 2.462 -2.154
H 2.565 3.525 -0.754
H 0.427 1.501 1.506
H 1.392 3.001 1.369

Rotational constants (GHz): 0.509, 0.204, 0.181

## CC(=O)OB(O)c1cn[nH]n1, C4H6BN3O3

17
CC(=O)OB(O)c1cn[nH]n1 C4H6BN3O3
C 1.990 1.387 2.209
C 0.977 1.651 1.142
O 0.586 2.748 0.819
O 0.543 0.505 0.578
B -0.432 0.461 -0.427
O -1.026 1.552 -0.934
C -0.825 -0.939 -0.954
C -1.792 -1.289 -1.916
N -1.808 -2.610 -2.070
N -0.874 -3.012 -1.218
N -0.255 -2.079 -0.527
H 1.536 0.773 2.984
H 2.816 0.820 1.787
H 2.341 2.324 2.625
H -0.677 2.349 -0.509
H -2.452 -0.656 -2.481
H -0.650 -3.985 -1.108

Rotational constants (GHz): 2.933, 0.588, 0.491

## CC(=O)OB(O)c1nn[nH]n1, C3H5BN4O3

16
CC(=O)OB(O)c1nn[nH]n1 C3H5BN4O3
C -1.485 1.707 -2.170
C -0.323 0.813 -1.891
O 0.513 0.490 -2.701
O -0.312 0.400 -0.603
B 0.673 -0.438 -0.078
O 1.709 -0.917 -0.773
C 0.493 -0.798 1.429
N -0.551 -0.386 2.204
N -0.356 -0.879 3.394
N 0.776 -1.560 3.312
N 1.347 -1.550 2.127
H -2.408 1.176 -1.945
H -1.439 2.570 -1.509
H -1.468 2.020 -3.208
H 1.667 -0.599 -1.688
H 1.163 -2.049 4.101

Rotational constants (GHz): 2.931, 0.600, 0.500

## CC(=O)OC(=O)[C@@H](Nc1cnn[nH]1)c1ccn[nH]1, C9H10N6O3

28
CC(=O)OC(=O)[C@@H](Nc1cnn[nH]1)c1ccn[nH]1 C9H10N6O3
C 3.677 0.038 -1.507
C 2.512 -0.778 -1.061
O 1.747 -1.390 -1.747
O 2.426 -0.768 0.316
C 1.282 -1.198 0.944
O 1.368 -1.868 1.926
C -0.051 -0.681 0.397
N -1.029 -0.840 1.466
C -2.364 -0.905 1.074
C -3.417 -1.678 1.496
N -4.537 -1.279 0.828
N -4.236 -0.316 0.015
N -2.912 -0.073 0.162
C 0.030 0.755 -0.021
C 0.162 1.370 -1.249
C 0.166 2.749 -0.952
N 0.039 2.974 0.351
N -0.034 1.749 0.894
H 4.570 -0.268 -0.968
H 3.480 1.081 -1.266
H 3.813 -0.081 -2.576
H -0.284 -1.285 -0.484
H -0.772 -1.605 2.075
H -3.436 -2.471 2.220
H -2.473 0.655 -0.376
H 0.242 0.888 -2.207
H 0.246 3.582 -1.629
H -0.215 1.642 1.877

Rotational constants (GHz): 0.679, 0.307, 0.255